# Effects of one substituent, computed (isolated molecules, 298.15 K, ±1.9 kJ/mol)

## Bond dissociation enthalpy

substituent	molecule	product	bond dissociation enthalpy (kJ/mol)
methyl	C=CCNC(=O)NCC	C=CCN[C]=O + CC[NH]	392
ethynyl	C#CCNC(=O)NCC=C	C#CC[NH] + C=CCN[C]=O	392
fluoro	C=CCNC(=O)NCF	C=CCN[C]=O + [NH]CF	394
carbamoyl	C=CCNC(=O)NCC(N)=O	C=CCN[C]=O + [NH]CC(N)=O	394
carboxy	C=CCNC(=O)NCC(=O)O	C=CCN[C]=O + [NH]CC(=O)O	394
amino	C=CCNC(=O)NCN	C=CCN[C]=O + [NH]CN	395
hydroxymethyl	C=CCNC(=O)NCCO	C=CCN[C]=O + [NH]CCO	395
aminomethyl	C=CCNC(=O)NCCN	C=CCN[C]=O + [NH]CCN	396
nitro	C=CCNC(=O)NC[N+](=O)[O-]	C=CCN[C]=O + [NH]C[N+](=O)[O-]	398
dimethylamino	C=CCNC(=O)NCN(C)C	C=CCN[C]=O + CN(C)C[NH]	404
methylsulfonyl	C=CCNC(=O)NCS(C)(=O)=O	C=CCN[C]=O + CS(=O)(=O)C[NH]	404
acetoxy	C=CCNC(=O)NCOC(C)=O	C=CCN[C]=O + CC(=O)OC[NH]	405

substituent	molecule	product	bond dissociation enthalpy (kJ/mol)
tert-butyl	COCC(=O)CC(C)(C)C	[CH2]OC + CC(C)(C)C[C]=O	325
H	COCC(C)=O	[CH2]OC + C[C]=O	330
vinyl	C=CCC(=O)COC	C=CC[C]=O + [CH2]OC	330
benzyl	COCC(=O)CCc1ccccc1	[CH2]OC + O=[C]CCc1ccccc1	333
phenyl	COCC(=O)Cc1ccccc1	[CH2]OC + O=[C]Cc1ccccc1	334
dimethylphosphoryl	COCC(=O)CP(C)(C)=O	[CH2]OC + CP(C)(=O)C[C]=O	341
carboxy	COCC(=O)CC(=O)O	[CH2]OC + O=[C]CC(=O)O	341
acetamido	COCC(=O)CNC(C)=O	[CH2]OC + CC(=O)NC[C]=O	341
nitro	COCC(=O)C[N+](=O)[O-]	[CH2]OC + O=[C]C[N+](=O)[O-]	342
hydroxy	COCC(=O)CO	[CH2]OC + O=[C]CO	342
methylsulfonyl	COCC(=O)CS(C)(=O)=O	[CH2]OC + CS(=O)(=O)C[C]=O	345
phosphonooxy	COCC(=O)COP(=O)(O)O	[CH2]OC + O=[C]COP(=O)(O)O	347

## Deprotonation enthalpy

substituent	molecule	product	deprotonation enthalpy (kJ/mol)
4-(trifluoromethyl)phenyl	CS(=O)CCc1ccc(C(F)(F)F)cc1	CS(=O)[CH-]Cc1ccc(C(F)(F)F)cc1	1531
mercapto	CS(=O)CCS	CS(=O)[CH-]CS	1532
trifluoromethyl	CS(=O)CCC(F)(F)F	CS(=O)[CH-]CC(F)(F)F	1533
dihydroxyboryl	CS(=O)CCB(O)O	CS(=O)[CH-]CB(O)O	1539
methoxy	COCCS(C)=O	COC[CH-]S(C)=O	1542
dimethylphosphino	CP(C)CCS(C)=O	CP(C)C[CH-]S(C)=O	1555
amino	CS(=O)CCN	CS(=O)[CH-]CN	1559
dimethylamino	CN(C)CCS(C)=O	CN(C)C[CH-]S(C)=O	1560
4-aminophenyl	CS(=O)CCc1ccc(N)cc1	CS(=O)[CH-]Cc1ccc(N)cc1	1563
tert-butyl	CS(=O)CCC(C)(C)C	CS(=O)[CH-]CC(C)(C)C	1566
trimethylsilyl	CS(=O)CC[Si](C)(C)C	CS(=O)[CH-]C[Si](C)(C)C	1568
ethyl	CCCCS(C)=O	CCC[CH-]S(C)=O	1578